# Bond lengths and angles (calculated, gas phase, atoms numbered as in the SMILES, hydrogens last)

## COC(=O)C1(/N=C\c2ccccn2)CC1

bond,length (Å)
C1-O2,1.428
O2-C3,1.341
C3=O4,1.206
C3-C5,1.490
C5-N6,1.434
N6=C7,1.274
C7-C8,1.480
C8:C9,1.396
C9:C10,1.388
C10:C11,1.387
C11:C12,1.392
C12:N13,1.330
C5-C14,1.515
C14-C15,1.494
C15-C5,1.504
N13:C8,1.340
C1-H16,1.087
C1-H17,1.088
C1-H18,1.084
C7-H19,1.089
C9-H20,1.081
C10-H21,1.081
C11-H22,1.080
C12-H23,1.083
C14-H24,1.079
C14-H25,1.079
C15-H26,1.079
C15-H27,1.079

angle,value (degrees)
C1-O2-C3,114.1
O2-C3-O4,123.5
O2-C3-C5,112.3
O4-C3-C5,124.1
C3-C5-N6,121.0
C3-C5-C14,113.5
C3-C5-C15,116.1
N6-C5-C14,114.9
N6-C5-C15,116.6
C14-C5-C15,59.3
C5-N6-C7,122.2
N6-C7-C8,131.6
C7-C8-C9,117.9
C7-C8-N13,119.6

## C[C@H]1CCC[C@H](Cc2ccccc2)C1

bond,length (Å)
C1-C2,1.526
C2-C3,1.531
C3-C4,1.526
C4-C5,1.525
C5-C6,1.526
C6-C7,1.532
C7-C8,1.504
C8:C9,1.396
C9:C10,1.389
C10:C11,1.392
C11:C12,1.390
C12:C13,1.392
C6-C14,1.527
C14-C2,1.531
C13:C8,1.394
C1-H15,1.090
C1-H16,1.090
C1-H17,1.089
C2-H18,1.094
C3-H19,1.094
C3-H20,1.092
C4-H21,1.091
C4-H22,1.093
C5-H23,1.093
C5-H24,1.096
C6-H25,1.096
C7-H26,1.093
C7-H27,1.093
C9-H28,1.083
C10-H29,1.081
C11-H30,1.081
C12-H31,1.081
C13-H32,1.083
C14-H33,1.092
C14-H34,1.096

angle,value (degrees)
C1-C2-C3,112.1
C1-C2-C14,111.9
C3-C2-C14,110.0
C2-C3-C4,112.3
C3-C4-C5,110.9
C4-C5-C6,111.6
C5-C6-C7,110.8
C5-C6-C14,110.0
C7-C6-C14,111.5
C6-C7-C8,113.2
C7-C8-C9,120.1
C7-C8-C13,121.5
C9-C8-C13,118.4
C8-C9-C10,121.0

## C[C@H]1CCC[C@@H](Cc2ccccc2)C1

bond,length (Å)
C1-C2,1.521
C2-C3,1.526
C3-C4,1.524
C4-C5,1.524
C5-C6,1.526
C6-C7,1.532
C7-C8,1.504
C8:C9,1.394
C9:C10,1.392
C10:C11,1.389
C11:C12,1.392
C12:C13,1.389
C6-C14,1.526
C14-C2,1.526
C13:C8,1.396
C1-H15,1.092
C1-H16,1.090
C1-H17,1.090
C2-H18,1.096
C3-H19,1.096
C3-H20,1.092
C4-H21,1.091
C4-H22,1.094
C5-H23,1.096
C5-H24,1.092
C6-H25,1.097
C7-H26,1.093
C7-H27,1.093
C9-H28,1.083
C10-H29,1.081
C11-H30,1.081
C12-H31,1.081
C13-H32,1.083
C14-H33,1.098
C14-H34,1.093

angle,value (degrees)
C1-C2-C3,111.4
C1-C2-C14,111.1
C3-C2-C14,110.1
C2-C3-C4,111.6
C3-C4-C5,111.1
C4-C5-C6,111.6
C5-C6-C7,110.9
C5-C6-C14,110.1
C7-C6-C14,111.8
C6-C7-C8,113.3
C7-C8-C9,121.5
C7-C8-C13,120.2
C9-C8-C13,118.3
C8-C9-C10,120.9

## O=C(CCc1ccccc1)[C@H](O)F

bond,length (Å)
O1=C2,1.211
C2-C3,1.503
C3-C4,1.540
C4-C5,1.505
C5:C6,1.394
C6:C7,1.392
C7:C8,1.390
C8:C9,1.392
C9:C10,1.389
C2-C11,1.534
C11-O12,1.355
C11-F13,1.397
C10:C5,1.396
C3-H14,1.089
C3-H15,1.089
C4-H16,1.090
C4-H17,1.090
C6-H18,1.083
C7-H19,1.081
C8-H20,1.081
C9-H21,1.081
C10-H22,1.083
C11-H23,1.089
O12-H24,0.968

angle,value (degrees)
O1-C2-C3,123.1
O1-C2-C11,118.5
C3-C2-C11,118.4
C2-C3-C4,109.6
C3-C4-C5,111.4
C4-C5-C6,120.7
C4-C5-C10,120.4
C6-C5-C10,118.8
C5-C6-C7,120.7
C6-C7-C8,120.1
C7-C8-C9,119.7
C8-C9-C10,120.1
C9-C10-C5,120.7
C2-C11-O12,111.4